Bond lengths and angles (computed, isolated molecules, atoms numbered as in the SMILES, hydrogens last)

C#C[C@@]1(/N=C/c2nnn[nH]2)CNCC[C@H]2C[C@@]21C(C)C

| bond | length (Å) |
| --- | --- |
| C1#C2 | 1.206 |
| C2-C3 | 1.470 |
| C3-N4 | 1.460 |
| N4=C5 | 1.270 |
| C5-C6 | 1.458 |
| C6:N7 | 1.315 |
| N7:N8 | 1.359 |
| N8:N9 | 1.293 |
| N9:N10 | 1.338 |
| C3-C11 | 1.570 |
| C11-N12 | 1.458 |
| N12-C13 | 1.472 |
| C13-C14 | 1.545 |
| C14-C15 | 1.503 |
| C15-C16 | 1.496 |
| C16-C17 | 1.519 |
| C17-C18 | 1.538 |
| C18-C19 | 1.533 |
| C18-C20 | 1.528 |
| C17-C3 | 1.546 |
| N10:C6 | 1.340 |
| C17-C15 | 1.504 |

| angle | value (degrees) |
| --- | --- |
| C1-C2-C3 | 175.3 |
| C2-C3-N4 | 112.4 |
| C2-C3-C11 | 105.7 |
| C2-C3-C17 | 114.7 |
| N4-C3-C11 | 108.0 |
| N4-C3-C17 | 109.6 |
| C11-C3-C17 | 105.9 |
| C3-N4-C5 | 121.0 |
| N4-C5-C6 | 117.6 |
| C5-C6-N7 | 127.3 |
| C5-C6-N10 | 124.4 |
| N7-C6-N10 | 108.3 |
| C6-N7-N8 | 105.7 |
| N7-N8-N9 | 111.0 |

C#C[C@@]1(/N=C/c2nnn[nH]2)CNCC[C@H]2C[C@]21C(C)C

| bond | length (Å) |
| --- | --- |
| C1#C2 | 1.207 |
| C2-C3 | 1.467 |
| C3-N4 | 1.468 |
| N4=C5 | 1.270 |
| C5-C6 | 1.457 |
| C6:N7 | 1.316 |
| N7:N8 | 1.359 |
| N8:N9 | 1.292 |
| N9:N10 | 1.339 |
| C3-C11 | 1.568 |
| C11-N12 | 1.440 |
| N12-C13 | 1.456 |
| C13-C14 | 1.529 |
| C14-C15 | 1.511 |
| C15-C16 | 1.502 |
| C16-C17 | 1.507 |
| C17-C18 | 1.539 |
| C18-C19 | 1.525 |
| C18-C20 | 1.529 |
| C17-C3 | 1.550 |
| N10:C6 | 1.340 |
| C17-C15 | 1.511 |

| angle | value (degrees) |
| --- | --- |
| C1-C2-C3 | 175.0 |
| C2-C3-N4 | 111.6 |
| C2-C3-C11 | 108.8 |
| C2-C3-C17 | 113.6 |
| N4-C3-C11 | 104.2 |
| N4-C3-C17 | 108.5 |
| C11-C3-C17 | 109.7 |
| C3-N4-C5 | 121.5 |
| N4-C5-C6 | 117.8 |
| C5-C6-N7 | 127.1 |
| C5-C6-N10 | 124.6 |
| N7-C6-N10 | 108.3 |
| C6-N7-N8 | 105.7 |
| N7-N8-N9 | 111.0 |

C#C[C@@]1(/N=N/c2c[nH]c(N)c2C=C)CSC[C@@H](NN)C1

| bond | length (Å) |
| --- | --- |
| C1#C2 | 1.206 |
| C2-C3 | 1.467 |
| C3-N4 | 1.493 |
| N4=N5 | 1.246 |
| N5-C6 | 1.402 |
| C6:C7 | 1.380 |
| C7:N8 | 1.359 |
| N8:C9 | 1.371 |
| C9-N10 | 1.409 |
| C9:C11 | 1.381 |
| C11-C12 | 1.454 |
| C12=C13 | 1.339 |
| C3-C14 | 1.533 |
| C14-S15 | 1.801 |
| S15-C16 | 1.804 |
| C16-C17 | 1.520 |
| C17-N18 | 1.463 |
| N18-N19 | 1.429 |
| C17-C20 | 1.524 |
| C20-C3 | 1.534 |
| C11:C6 | 1.435 |

| angle | value (degrees) |
| --- | --- |
| C1-C2-C3 | 179.7 |
| C2-C3-N4 | 106.1 |
| C2-C3-C14 | 108.4 |
| C2-C3-C20 | 109.4 |
| N4-C3-C14 | 106.3 |
| N4-C3-C20 | 114.8 |
| C14-C3-C20 | 111.5 |
| C3-N4-N5 | 112.6 |
| N4-N5-C6 | 114.5 |
| N5-C6-C7 | 128.1 |
| N5-C6-C11 | 123.5 |
| C7-C6-C11 | 108.4 |
| C6-C7-N8 | 107.0 |
| C7-N8-C9 | 110.7 |